**Calculated geometry (gas phase, Å, at the energy minimum)**

11
C3H4BFO2
H 0.99 2.09 2.09
F 0.01 -1.53 -1.95
O 0.25 1.60 1.72
C -0.65 -1.35 -0.73
H 2.11 0.13 -0.38
C -1.58 -0.25 -0.61
O 1.94 0.74 0.34
C -0.43 -0.08 -0.01
H -2.52 0.17 -0.91
B 0.63 0.79 0.71
H -0.75 -2.32 -0.25

Structure: OB(O)C1=C[C@H]1F

31
C12H16O3
C -0.02 0.16 1.19
C -0.57 1.21 0.47
H -2.24 -4.07 -2.26
H -0.57 -4.56 -1.86
C -1.93 1.11 -0.15
H -0.06 -0.21 -1.74
O -2.82 -1.71 -1.34
H -0.19 3.21 -0.24
C -1.07 -0.24 -2.14
C -1.37 -3.86 -1.64
H 2.09 3.35 0.72
C 1.27 0.23 1.74
H 4.81 0.84 3.13
C -1.70 -1.55 -1.76
O -0.84 -2.57 -1.95
H -0.60 -0.74 1.34
H -1.65 -3.91 -0.59
H -2.51 2.00 0.10
H -1.44 1.86 -2.11
H 1.66 -0.61 2.29
C 3.83 0.51 2.81
H 3.93 -0.40 2.22
H 3.21 0.30 3.69
C 1.49 2.46 0.84
H -0.98 -0.24 -3.23
H -2.46 0.26 0.28
C 2.02 1.38 1.56
H -2.90 0.89 -2.05
C -1.88 0.96 -1.67
O 3.28 1.57 2.04
C 0.21 2.37 0.31

Structure: COC(=O)CCCc1ccc(OC)cc1

22
C5H10ClN3O3
H -2.49 0.68 1.91
C -1.98 0.43 -0.67
Cl -2.65 -1.89 0.58
H 0.78 0.72 0.80
C 0.69 0.02 -0.03
C -1.56 -0.43 0.51
H -2.91 0.95 -0.44
H -0.74 2.14 -0.19
O -0.29 -0.98 0.31
H -1.07 1.94 -1.93
H -2.15 -0.23 -1.52
N 3.13 -0.24 0.02
C -0.87 1.41 -1.00
H 3.95 1.30 0.68
O 3.03 1.09 0.51
O 0.34 0.69 -1.20
N 1.88 -1.95 -0.86
N -1.57 0.31 1.72
C 1.98 -0.72 -0.26
H 2.74 -2.48 -0.84
H 1.06 -2.47 -0.60
H -1.29 -0.28 2.49

Structure: N/C(=N/O)[C@H]1OCC[C@@](N)(Cl)O1

22
C5H10ClN3O3
C 0.46 -1.02 1.62
C 0.23 1.47 -1.68
H -0.96 2.25 -0.05
C 0.08 2.05 -0.28
H -0.23 2.11 -2.43
H 0.66 2.96 -0.18
H -2.19 0.69 -2.46
H 1.29 1.36 -1.92
H 1.99 -1.55 0.44
C -0.41 0.09 -1.71
H -2.23 -0.76 -1.67
H -0.25 -2.27 4.21
C -0.10 -0.07 0.62
O 0.61 1.12 0.66
O 0.05 -0.70 -0.65
N -1.82 0.17 -1.67
N -0.29 -1.25 2.65
H 1.97 -2.30 1.98
N 1.71 -1.51 1.41
Cl 0.19 -0.79 -3.20
H -1.16 0.11 0.82
O 0.39 -2.15 3.51

Structure: N/C(=N\O)[C@H]1OCC[C@@](N)(Cl)O1

31
C13H14N2OS
C 2.62 0.91 2.24
C 2.20 -1.58 0.57
H -1.16 3.29 -1.71
C 1.36 -0.33 0.46
C 3.64 -1.26 0.96
H 2.19 -2.10 -0.39
H -3.39 2.42 -2.33
C -2.98 0.45 -1.54
H -1.78 -2.41 -0.16
N -3.63 -2.20 -0.96
H 4.11 -0.63 0.20
C -0.76 0.13 -0.56
H 1.76 -2.25 1.31
H 2.54 1.46 3.18
C -0.47 1.44 -0.85
H 0.59 1.28 1.66
C -4.23 -0.16 -1.84
C -2.45 -1.72 -0.64
C -2.66 1.79 -1.84
H -5.00 0.42 -2.33
H 4.23 -2.17 1.04
H 1.80 0.31 -0.32
C -2.04 -0.38 -0.90
H 0.83 -0.24 2.52
H 3.07 1.58 1.50
H 0.49 1.87 -0.59
C -1.42 2.26 -1.49
C 1.26 0.43 1.77
S 3.76 -0.45 2.57
O 0.07 -0.76 0.03
N -4.54 -1.40 -1.58

Structure: c1cc(OC2CCSCC2)c2cnncc2c1

32
C14H15NOS
H 3.99 -3.18 0.03
C -1.68 0.73 1.17
C -1.38 1.84 3.37
H 0.04 2.35 -0.17
N 3.08 -3.50 -0.25
C 0.28 -0.43 -0.99
C 2.17 -2.47 -0.52
H -0.47 0.09 4.22
H 3.14 -4.20 -0.97
C 0.15 -1.68 -1.58
H 3.14 -1.04 0.75
C -0.23 2.04 -1.19
C -1.15 3.09 -1.74
C 1.07 -2.69 -1.36
H 0.95 -3.65 -1.84
H 0.70 2.10 -1.77
C -1.99 0.44 -0.27
C 2.30 -1.22 0.09
H -1.39 2.54 4.19
C -0.78 0.62 -1.23
S -2.04 2.27 1.85
H -2.80 1.07 -0.61
H -1.19 0.46 -2.23
H 1.50 0.73 0.35
C 1.37 -0.22 -0.14
H -0.78 4.12 -1.66
H -2.32 -0.60 -0.35
H -0.77 -1.09 1.88
H -0.69 -1.87 -2.24
O -2.22 2.87 -2.26
C -0.91 0.56 3.36
C -1.08 -0.07 2.10

Structure: Nc1ccc([C@H](CC=O)Cc2cccs2)cc1